## Computed geometry and vibrations (isolated molecules, Å, at the energy minimum)

### NN[C@H]1CN[C@](/N=C\c2nsc(C(O)(F)F)c2Cl)(C(F)(F)F)O1, C9H9ClF5N5O2S

32
C9H9ClF5N5O2S
N 2.896 -1.014 -3.150
N 3.275 0.357 -3.153
C 2.636 1.166 -2.166
C 1.148 1.367 -2.405
N 0.620 1.412 -1.049
C 1.422 0.492 -0.290
N 1.030 -0.923 -0.309
C -0.088 -1.399 0.061
C -1.326 -0.755 0.573
N -1.881 0.295 -0.003
S -3.262 0.712 0.764
C -3.177 -0.532 1.917
C -4.204 -0.718 2.989
O -3.642 -0.571 4.206
F -4.796 -1.931 2.879
F -5.206 0.184 2.804
C -2.051 -1.275 1.681
Cl -1.546 -2.631 2.587
C 1.575 0.974 1.169
F 2.146 2.166 1.220
F 2.315 0.125 1.879
F 0.382 1.067 1.773
O 2.698 0.564 -0.850
H 2.628 -1.299 -2.211
H 2.097 -1.122 -3.758
H 4.276 0.389 -3.028
H 3.174 2.112 -2.117
H 0.752 0.538 -2.999
H 0.953 2.299 -2.928
H -0.369 1.211 -0.976
H -0.171 -2.484 0.013
H -4.305 -0.776 4.876

Vibrational wavenumbers, cm⁻¹: 15, 29, 38, 41, 51, 67, 86, 92, 118, 131, 156, 185, 195, 208, 255, 259, 267, 295, 298, 336, 340, 352, 356, 387, 400, 440, 452, 478, 510, 513, 542, 560, 576, 585, 599, 624, 641, 677, 697, 713, 746, 776, 786, 805, 852, 870, 903, 921, 939, 946, 1005, 1016, 1023, 1055, 1060, 1091, 1118, 1125, 1155, 1185, 1196, 1208, 1222, 1239, 1249, 1255, 1335, 1341, 1352, 1354, 1368, 1402, 1434, 1437, 1476, 1486, 1522, 1533, 1580, 1682, 1699, 3022, 3087, 3097, 3121, 3446, 3529, 3558, 3580, 3794
Zero-point energy: 554 kJ/mol
Entropy at 298.15 K (vibrations below 60 cm^-1 counted as 60): 641.1 J/(mol K)
Rotational constants (GHz): 0.477, 0.118, 0.116

### CCO[C@H]1[C@H](S)[C@]2(CNC3CCCC3)CC[C@]2(/C=N/O)[C@H]1P(C)C, C18H33N2O2PS

57
C18H33N2O2PS
C -0.987 -1.127 3.405
C -1.008 -1.914 2.118
O 0.087 -1.479 1.328
C 0.261 -2.215 0.131
C -0.790 -1.817 -0.926
S -1.320 -3.202 -1.967
C -0.195 -0.581 -1.634
C -1.096 0.638 -1.552
N -1.633 0.836 -0.215
C -2.408 2.055 -0.062
C -2.947 2.192 1.364
C -3.238 3.693 1.565
C -2.674 4.397 0.311
C -1.692 3.393 -0.286
C 0.422 -0.725 -3.047
C 1.768 -0.182 -2.526
C 1.281 -0.382 -1.075
C 1.517 0.734 -0.114
N 1.897 1.873 -0.544
O 1.988 2.790 0.520
C 1.588 -1.772 -0.480
P 3.032 -1.838 0.680
C 4.374 -1.714 -0.571
C 3.066 -3.654 0.960
H -0.049 -1.286 3.934
H -1.092 -0.063 3.200
H -1.810 -1.436 4.048
H -0.910 -2.988 2.310
H -1.949 -1.749 1.586
H 0.224 -3.288 0.349
H -1.713 -1.523 -0.429
H -0.109 -3.630 -2.345
H -1.939 0.493 -2.236
H -0.528 1.504 -1.921
H -0.876 0.842 0.461
H -3.248 1.994 -0.763
H -3.813 1.555 1.534
H -2.165 1.862 2.053
H -4.303 3.888 1.682
H -2.748 4.060 2.465
H -2.218 5.358 0.540
H -3.478 4.583 -0.404
H -0.752 3.385 0.275
H -1.459 3.594 -1.331
H -0.069 -0.135 -3.819
H 0.471 -1.756 -3.387
H 1.912 0.871 -2.752
H 2.665 -0.732 -2.803
H 1.334 0.578 0.946
H 2.316 3.579 0.084
H 1.797 -2.455 -1.314
H 4.401 -0.703 -0.978
H 5.331 -1.902 -0.084
H 4.247 -2.426 -1.389
H 2.255 -3.941 1.628
H 4.006 -3.920 1.444
H 2.978 -4.216 0.028

Vibrational wavenumbers, cm⁻¹: 22, 28, 30, 38, 43, 52, 58, 66, 82, 88, 98, 121, 133, 155, 163, 192, 196, 209, 215, 226, 229, 238, 242, 249, 257, 261, 278, 288, 302, 312, 323, 332, 391, 401, 430, 440, 473, 496, 513, 560, 585, 614, 638, 678, 686, 718, 728, 742, 766, 781, 784, 797, 819, 823, 828, 839, 877, 896, 898, 905, 909, 920, 946, 949, 953, 960, 963, 969, 976, 979, 994, 998, 1012, 1031, 1040, 1058, 1074, 1082, 1117, 1128, 1136, 1148, 1152, 1160, 1175, 1187, 1199, 1210, 1211, 1215, 1227, 1238, 1247, 1260, 1277, 1281, 1282, 1283, 1292, 1298, 1307, 1313, 1314, 1324, 1327, 1328, 1330, 1347, 1349, 1353, 1374, 1380, 1406, 1410, 1437, 1443, 1466, 1469, 1475, 1482, 1486, 1488, 1492, 1497, 1499, 1503, 1505, 1506, 1513, 1524, 1526, 1678, 2687, 2963, 2991, 2996, 3005, 3016, 3019, 3024, 3025, 3028, 3035, 3042, 3044, 3048, 3063, 3070, 3076, 3091, 3091, 3098, 3103, 3105, 3106, 3116, 3122, 3124, 3128, 3128, 3133, 3135, 3146, 3493, 3840
Zero-point energy: 1299 kJ/mol
Entropy at 298.15 K (vibrations below 60 cm^-1 counted as 60): 753.9 J/(mol K)
Rotational constants (GHz): 0.276, 0.150, 0.141

### CCO[C@H]1[C@H](S)[C@]2(CNC3CCCC3)CC[C@@]2(/C=N/O)[C@H]1P(C)C, C18H33N2O2PS

57
C18H33N2O2PS
C 1.483 -3.095 -2.693
C 1.547 -1.669 -2.185
O 0.365 -1.295 -1.484
C 0.345 -1.718 -0.136
C 1.268 -0.794 0.773
S 2.611 -1.600 1.683
C 0.203 -0.012 1.534
C -0.177 1.126 0.561
N 0.923 2.082 0.538
C 0.768 3.096 -0.494
C 1.823 4.189 -0.388
C 1.774 4.890 -1.752
C 1.247 3.822 -2.745
C 0.999 2.560 -1.905
C -0.078 0.522 2.968
C -1.539 -0.015 2.768
C -0.910 -1.049 1.784
C -0.439 -2.231 2.602
N -0.707 -2.367 3.840
O -0.198 -3.591 4.311
C -1.147 -1.671 0.392
P -2.424 -0.841 -0.677
C -3.867 -1.301 0.370
C -2.625 -2.139 -1.961
H 1.408 -3.809 -1.874
H 0.622 -3.225 -3.347
H 2.386 -3.330 -3.257
H 2.423 -1.524 -1.546
H 1.624 -0.970 -3.017
H 0.713 -2.746 -0.071
H 1.816 -0.119 0.116
H 1.931 -2.066 2.735
H -1.130 1.596 0.828
H -0.291 0.742 -0.449
H 1.004 2.535 1.440
H -0.231 3.562 -0.458
H 2.790 3.703 -0.236
H 1.653 4.869 0.447
H 2.749 5.278 -2.041
H 1.092 5.739 -1.716
H 0.319 4.160 -3.205
H 1.950 3.631 -3.554
H 0.176 1.955 -2.283
H 1.892 1.930 -1.874
H 0.435 -0.025 3.753
H 0.045 1.592 3.125
H -2.176 0.713 2.277
H -2.037 -0.432 3.637
H 0.089 -3.038 2.096
H -0.461 -3.582 5.234
H -1.501 -2.702 0.486
H -4.783 -1.073 -0.176
H -3.864 -2.364 0.623
H -3.870 -0.720 1.290
H -2.702 -3.135 -1.520
H -1.779 -2.110 -2.642
H -3.536 -1.932 -2.523

Vibrational wavenumbers, cm⁻¹: 4, 18, 33, 43, 44, 53, 60, 62, 95, 99, 114, 122, 128, 148, 164, 180, 188, 194, 202, 209, 219, 224, 229, 239, 261, 274, 290, 303, 322, 372, 393, 400, 410, 417, 423, 442, 465, 483, 500, 553, 620, 625, 630, 663, 690, 696, 723, 736, 757, 766, 792, 802, 819, 831, 832, 857, 880, 893, 895, 903, 910, 917, 921, 931, 948, 959, 965, 968, 969, 978, 985, 987, 994, 1003, 1035, 1045, 1062, 1073, 1089, 1109, 1132, 1137, 1158, 1169, 1176, 1188, 1196, 1204, 1207, 1210, 1219, 1224, 1235, 1247, 1252, 1254, 1270, 1294, 1298, 1306, 1310, 1314, 1315, 1327, 1329, 1335, 1338, 1339, 1350, 1357, 1386, 1400, 1408, 1412, 1420, 1439, 1464, 1468, 1474, 1484, 1485, 1489, 1495, 1497, 1498, 1501, 1501, 1502, 1517, 1519, 1526, 1680, 2718, 2915, 3001, 3004, 3018, 3020, 3024, 3030, 3033, 3040, 3044, 3054, 3066, 3076, 3084, 3087, 3093, 3095, 3102, 3105, 3106, 3106, 3108, 3118, 3121, 3128, 3129, 3135, 3145, 3148, 3170, 3509, 3841
Zero-point energy: 1300 kJ/mol
Entropy at 298.15 K (vibrations below 60 cm^-1 counted as 60): 751.1 J/(mol K)
Rotational constants (GHz): 0.249, 0.149, 0.137

### COC(=O)Nc1cc(C(N)=O)ccc1CNc1nnns1, C11H12N6O3S

33
C11H12N6O3S
C 4.383 -0.005 -1.128
O 3.162 -0.392 -0.490
C 2.095 0.339 -0.860
O 2.130 1.243 -1.661
N 0.998 -0.111 -0.183
C -0.308 0.387 -0.288
C -0.736 1.109 -1.400
C -2.045 1.577 -1.467
C -2.545 2.376 -2.632
N -1.593 2.949 -3.418
O -3.735 2.488 -2.864
C -2.944 1.303 -0.441
C -2.515 0.578 0.661
C -1.202 0.125 0.762
C -0.754 -0.616 1.988
N -0.400 -1.998 1.641
C 0.100 -2.802 2.620
N 0.540 -2.330 3.766
N 1.042 -3.323 4.535
N 1.001 -4.500 4.062
S 0.303 -4.497 2.507
H 5.137 -0.674 -0.731
H 4.299 -0.117 -2.205
H 4.624 1.027 -0.891
H 1.152 -0.882 0.446
H -0.037 1.279 -2.202
H -1.920 3.572 -4.133
H -0.650 3.054 -3.094
H -3.958 1.662 -0.524
H -3.201 0.372 1.471
H -1.536 -0.595 2.748
H 0.132 -0.156 2.424
H -1.018 -2.441 0.981

Vibrational wavenumbers, cm⁻¹: 21, 28, 38, 46, 58, 68, 83, 117, 126, 130, 158, 162, 195, 220, 253, 290, 291, 312, 348, 365, 382, 396, 429, 463, 500, 522, 544, 561, 591, 594, 622, 623, 636, 660, 687, 714, 735, 751, 773, 786, 795, 857, 880, 916, 938, 958, 983, 987, 993, 1064, 1096, 1100, 1104, 1136, 1153, 1190, 1213, 1220, 1228, 1251, 1267, 1293, 1314, 1324, 1342, 1384, 1396, 1462, 1474, 1494, 1498, 1509, 1516, 1521, 1535, 1580, 1629, 1635, 1669, 1757, 1794, 3050, 3068, 3099, 3152, 3180, 3183, 3220, 3243, 3601, 3602, 3606, 3735
Zero-point energy: 643 kJ/mol
Entropy at 298.15 K (vibrations below 60 cm^-1 counted as 60): 616.0 J/(mol K)
Rotational constants (GHz): 0.414, 0.147, 0.115